**Computed enthalpies of isomers (gas phase, 298.15 K)**

**C7H7NO2 (±1.9 kJ/mol)**

isomer	relative enthalpy (kJ/mol)
Cc1ncccc1C(=O)O	0.0
COC(=O)c1cccnc1 (3-methoxycarbonylpyridine)	53.6

**C8H12O3 (±2 kJ/mol)**

isomer	relative enthalpy (kJ/mol)
COCC(=O)C(=O)C1CCC1	153.4
COC(=O)/C(C)=C\CC(C)=O	0.0

**C4H8BNO4 (±1.9 kJ/mol)**

isomer	relative enthalpy (kJ/mol)
COC(=O)[C@H]1N[C@@H]1B(O)O	150.9
O=C(O)C[C@H]1N[C@H]1B(O)O	116.6
N#CCOCOCB(O)O	198.5
CC(=O)OC/N=C/B(O)O	103.2
N#CCC(O)(O)CB(O)O	59.8
COC(=O)[C@H]1C[N@@]1B(O)O	109.6
O=C(O)C[C@H]1C[N@]1B(O)O	47.6
NC(=O)CC(=O)CB(O)O	0.0
COC(=O)C(=N)CB(O)O	75.6
C/N=C(\CB(O)O)C(=O)O	48.4
N=C(CB(O)O)CC(=O)O	24.5
COC(=O)C/N=C/B(O)O	132.4

**C6H12O2Si (±0.8 kJ/mol)**

isomer	relative enthalpy (kJ/mol)
C=C[C@H](OC)O/C=C/[SiH3]	0.0
C=C[C@H](OC)O/C=C\[SiH3]	1.7

**C11H10FNO (±1 kJ/mol)**

isomer	relative enthalpy (kJ/mol)
C=C/C=C(/CF)C(=O)c1ccncc1	3.6
C=C/C=C(\CF)C(=O)c1ccncc1	0.0

**C8H14N2O2S (±1 kJ/mol)**

isomer	relative enthalpy (kJ/mol)
O/N=C/[C@H]1CCO[C@@H]2NCSC[C@H]12	7.3
O/N=C/[C@H]1CCO[C@H]2NCSC[C@@H]12	3.6
O/N=C\[C@H]1CCO[C@H]2NCSC[C@H]12	0.0
O/N=C/[C@H]1CCO[C@H]2NCSC[C@H]12	16.0

**C11H11NO (±1 kJ/mol)**

isomer	relative enthalpy (kJ/mol)
C=C/C=C(/N)C(=O)c1ccccc1	14.9
C=C/C=C(\N)C(=O)c1ccccc1	0.0

**C13H16O2 (±1 kJ/mol)**

isomer	relative enthalpy (kJ/mol)
COC/C=C\C(=O)CCc1ccccc1	3.5
COC/C=C/C(=O)CCc1ccccc1	0.0